# Conformers (computed, isolated molecules, atoms numbered as in the SMILES, hydrogens last, machine-learned potential, ±0.4 kJ/mol)

## N#C[C@@](N)(Br)CCN

conformer	shape	relative energy (kJ/mol)
1	C2-C3-N4-H9 56°; C2-C3-C6-C7 -56°; C3-C6-C7-N8 174°; C6-C7-N8-H15 -73°	0.0
2	C2-C3-N4-H9 57°; C2-C3-C6-C7 -51°; C3-C6-C7-N8 179°; C6-C7-N8-H15 -169°	1.5
3	C2-C3-N4-H9 54°; C2-C3-C6-C7 61°; C3-C6-C7-N8 -177°; C6-C7-N8-H15 -72°	2.3
4	C2-C3-N4-H9 54°; C2-C3-C6-C7 61°; C3-C6-C7-N8 -82°; C6-C7-N8-H15 72°	3.0
5	C2-C3-N4-H9 53°; C2-C3-C6-C7 -180°; C3-C6-C7-N8 178°; C6-C7-N8-H15 70°	4.4

## O=Cc1cnccc1C1CC1

conformer	shape	relative energy (kJ/mol)
1	O1-C2-C3-C4 -180°; C7-C8-C9-C10 34°	0.0
2	O1-C2-C3-C4 -1°; C7-C8-C9-C10 143°	17.7

## O=N[C@@H](Cc1ccc(F)cc1)[C@@H]1CO1

conformer	shape	relative energy (kJ/mol)
1	O1-N2-C3-C4 103°; N2-C3-C4-C5 -178°; C3-C4-C5-C6 77°; N2-C3-C12-C13 151°	0.0
2	O1-N2-C3-C4 88°; N2-C3-C4-C5 -180°; C3-C4-C5-C6 87°; N2-C3-C12-C13 7°	1.5
3	O1-N2-C3-C4 -3°; N2-C3-C4-C5 -176°; C3-C4-C5-C6 -92°; N2-C3-C12-C13 2°	2.3
4	O1-N2-C3-C4 117°; N2-C3-C4-C5 -69°; C3-C4-C5-C6 94°; N2-C3-C12-C13 149°	3.2
5	O1-N2-C3-C4 -5°; N2-C3-C4-C5 -172°; C3-C4-C5-C6 76°; N2-C3-C12-C13 147°	4.4

## Cl[C@@H]1O[C@@H]1c1cccs1

conformer	shape	relative energy (kJ/mol)
1	O3-C4-C5-C6 -12°	0.0
2	O3-C4-C5-C6 164°	0.7

## C#Cc1cccc(S(=O)(=O)NC)c1

conformer	shape	relative energy (kJ/mol)
1	C6-C7-S8-O9 159°; C7-S8-N11-C12 -63°	0.0
2	C6-C7-S8-O9 -167°; C7-S8-N11-C12 84°	3.7
3	C6-C7-S8-O9 8°; C7-S8-N11-C12 83°	3.9

## O=C(OC[N+](=O)[O-])c1cccc(Cl)c1

conformer	shape	relative energy (kJ/mol)
1	O1-C2-O3-C4 3°; C2-O3-C4-N5 80°; O3-C4-N5-O6 -2°; O1-C2-C8-C9 1°	0.0
2	O1-C2-O3-C4 4°; C2-O3-C4-N5 80°; O3-C4-N5-O6 176°; O1-C2-C8-C9 -177°	0.4
3	O1-C2-O3-C4 1°; C2-O3-C4-N5 170°; O3-C4-N5-O6 -6°; O1-C2-C8-C9 -179°	12.7